**Geometry, computed (gas phase, Å, at the energy minimum)**

21
C6H11N3O
H -2.32 0.08 -0.15
H -0.24 -1.66 1.83
H -2.19 -0.14 -2.62
H -2.44 1.67 -0.89
C -1.33 0.24 -2.07
H -0.85 1.01 -2.68
H 2.53 -1.96 0.66
C -1.77 0.83 -0.73
N 0.95 -0.64 0.39
H 0.32 -2.62 0.45
H -0.61 -0.57 -1.93
H -0.98 -1.46 0.23
C 2.26 -0.95 0.95
H 2.27 -0.87 2.04
H 3.00 -0.25 0.56
N 1.33 1.56 1.15
C 0.57 0.67 0.55
C -0.04 -1.64 0.76
C -0.61 1.33 0.07
N -0.52 2.59 0.38
O 0.67 2.76 1.03

Structure: CCc1nonc1N(C)C